Computed tautomers (isolated molecules, 298.15 K, ±0.4 to 0.9 kcal/mol):

tautomer A,tautomer B,ΔH (A to B) (kcal/mol),ΔG (A to B) (kcal/mol)
C=CC(N)C(=O)NCC1CC1,C=CC(N)C(O)=NCC1CC1,14.6,14.2
C=CC(N)C(=O)NCC1CC1,C=CC(N)=C(O)NCC1CC1,20.6,20.3
C=CC(N)C(=O)NCC1CC1,C=CC(=N)C(O)NCC1CC1,19.2,19.6
CP(C)c1[nH]cc(C(=O)C2CC(N)S2)c1C#N,CP(C)C1=C(C#N)C(=C(O)C2CC(N)S2)C=N1,18.9,19.8
CP(C)c1[nH]cc(C(=O)C2CC(N)S2)c1C#N,CP(C)c1[nH]cc(C(O)=C2CC(N)S2)c1C#N,10.8,10.2
CP(C)c1[nH]cc(C(=O)C2CC(N)S2)c1C#N,CP(C)C1=C(C#N)C(C(=O)C2CC(N)S2)C=N1,24.6,24.3
CP(C)c1[nH]cc(C(=O)C2CC(N)S2)c1C#N,CP(C)C1=C(C#N)C(C(O)=C2CC(N)S2)C=N1,31.5,31.0
CC(=O)CC=CN=[N+]=[N-],CC(O)=CC=CN=[N+]=[N-],5.5,6.7
CC(=O)CC=CN=[N+]=[N-],CC(=O)C=CC=N[NH+]=[N-],29.5,29.3
CC(=O)CC=CN=[N+]=[N-],C=C(O)C=CC=N[NH+]=[N-],38.1,38.6
CC(=O)CC=CN=[N+]=[N-],C=C(O)CC=CN=[N+]=[N-],11.7,13.0
O=[N+]([O-])c1nc(S(=O)(=O)c2ccccc2C(F)(F)F)c[nH]1,O=[N+]([O-])c1ncc(S(=O)(=O)c2ccccc2C(F)(F)F)[nH]1,1.4,1.4